Conformers of OCC[C@H]1CN[C@@H]2NCC[C@@H]2C1 (computed, gas phase, atoms numbered as in the SMILES, hydrogens last, machine-learned potential, ±0.4 kJ/mol):

conformer,shape,ΔE (kJ/mol)
1,H13-O1-C2-C3 -177°; O1-C2-C3-C4 -58°; C2-C3-C4-C5 177°; C3 on C4 equatorial; N8 on C7 equatorial; C10 on C11 axial,0.00
2,H13-O1-C2-C3 -61°; O1-C2-C3-C4 -56°; C2-C3-C4-C5 177°; C3 on C4 equatorial; N8 on C7 equatorial; C10 on C11 axial,0.70
3,H13-O1-C2-C3 176°; O1-C2-C3-C4 173°; C2-C3-C4-C5 65°; C3 on C4 equatorial; N8 on C7 equatorial; C10 on C11 axial,2.90
4,H13-O1-C2-C3 -61°; O1-C2-C3-C4 -174°; C2-C3-C4-C5 174°; C3 on C4 equatorial; N8 on C7 equatorial; C10 on C11 axial,3.06
5,H13-O1-C2-C3 63°; O1-C2-C3-C4 173°; C2-C3-C4-C5 66°; C3 on C4 equatorial; N8 on C7 equatorial; C10 on C11 axial,3.46